Effects of one substituent (computed, isolated molecules, 298.15 K, ±1.9 kJ/mol)

Bond dissociation enthalpy:

substituent	molecule	product	bond dissociation enthalpy (kJ/mol)
methoxycarbonyl	COC(=O)CSCO	COC(=O)CS[CH]O + [H]	377.6
dimethylamino	CN(C)CSCO	CN(C)CS[CH]O + [H]	378.0
fluoro	OCSCF	O[CH]SCF + [H]	384.0
ethyl	CCCSCO	CCCS[CH]O + [H]	386.5
phenyl	OCSCc1ccccc1	O[CH]SCc1ccccc1 + [H]	386.8
mercapto	OCSCS	O[CH]SCS + [H]	387.0
trifluoromethyl	OCSCC(F)(F)F	O[CH]SCC(F)(F)F + [H]	387.3
tert-butyl	CC(C)(C)CSCO	CC(C)(C)CS[CH]O + [H]	387.6

substituent	molecule	product	bond dissociation enthalpy (kJ/mol)
H	CNC(=O)CSC	CN[C]=O + [CH2]SC	340.7
cyclopropyl	CSCC(=O)NCC1CC1	[CH2]SC + O=[C]NCC1CC1	342.1
isopropyl	CSCC(=O)NCC(C)C	[CH2]SC + CC(C)CN[C]=O	342.3
phenyl	CSCC(=O)NCc1ccccc1	[CH2]SC + O=[C]NCc1ccccc1	345.4
mercapto	CSCC(=O)NCS	[CH2]SC + O=[C]NCS	348.4
chloro	CSCC(=O)NCCl	[CH2]SC + O=[C]NCCl	349.2
cyano	CSCC(=O)NCC#N	[CH2]SC + N#CCN[C]=O	349.5
nitro	CSCC(=O)NC[N+](=O)[O-]	[CH2]SC + O=[C]NC[N+](=O)[O-]	356.6

Proton affinity:

substituent	molecule	product	proton affinity (kJ/mol)
cyano	CC(=O)Nc1ccnc(C#N)n1	CC(=O)Nc1cc[nH+]c(C#N)n1	879.8
nitro	CC(=O)Nc1ccnc([N+](=O)[O-])n1	CC(=O)Nc1cc[nH+]c([N+](=O)[O-])n1	885.1
trifluoromethyl	CC(=O)Nc1ccnc(C(F)(F)F)n1	CC(=O)Nc1cc[nH+]c(C(F)(F)F)n1	897.8
H	CC(=O)Nc1ccncn1	CC(=O)Nc1cc[nH+]cn1	930.4
phenyl	CC(=O)Nc1ccnc(-c2ccccc2)n1	CC(=O)Nc1cc[nH+]c(-c2ccccc2)n1	953.6
tert-butyl	CC(=O)Nc1ccnc(C(C)(C)C)n1	CC(=O)Nc1cc[nH+]c(C(C)(C)C)n1	963.3
benzyl	CC(=O)Nc1ccnc(Cc2ccccc2)n1	CC(=O)Nc1cc[nH+]c(Cc2ccccc2)n1	970.1
dimethylamino	CC(=O)Nc1ccnc(N(C)C)n1	CC(=O)Nc1cc[nH+]c(N(C)C)n1	973.2